Computed bond dissociation enthalpies (gas phase, 298.15 K, machine-learned potential, ±0.5 kcal/mol)

**CCc1cc(SC)cc(C2CC2)c1**

bond	radicals formed	bond dissociation enthalpy (kcal/mol)
C-S	CCc1cc([S])cc(C2CC2)c1 + methyl radical, [CH3]	66.0
C-C	methyl radical, [CH3] + [CH2]c1cc(SC)cc(C2CC2)c1	77.7
C-S	CCc1c[c]cc(C2CC2)c1 + C[S]	85.4
C-H	C[CH]c1cc(SC)cc(C2CC2)c1 + hydrogen atom, [H]	88.6
C-H	[CH2]Sc1cc(CC)cc(C2CC2)c1 + hydrogen atom, [H]	92.8
C-H	CCc1cc(SC)cc([C]2CC2)c1 + hydrogen atom, [H]	96.6
C-C	ethyl radical, [CH2]C + CSc1c[c]cc(C2CC2)c1	101.1
C-H	[CH2]Cc1cc(SC)cc(C2CC2)c1 + hydrogen atom, [H]	101.8
C-H	CCc1cc(SC)cc(C2[CH]C2)c1 + hydrogen atom, [H]	108.2
C-H	CCc1cc(SC)[c]c(C2CC2)c1 + hydrogen atom, [H]	110.9
C-C	CCc1c[c]cc(SC)c1 + [CH]1CC1	111.5
C-H	CCc1[c]c(SC)cc(C2CC2)c1 + hydrogen atom, [H]	111.6
C-H	CCc1[c]c(C2CC2)cc(SC)c1 + hydrogen atom, [H]	113.0

**CCc1cnc(C(C)C)nc1**

bond	radicals formed	bond dissociation enthalpy (kcal/mol)
C-C	C[CH]c1ncc(CC)cn1 + methyl radical, [CH3]	77.8
C-C	methyl radical, [CH3] + [CH2]c1cnc(C(C)C)nc1	78.2
C-H	CCc1cnc([C](C)C)nc1 + hydrogen atom, [H]	85.8
C-H	C[CH]c1cnc(C(C)C)nc1 + hydrogen atom, [H]	88.0
C-C	CCc1cn[c]nc1 + isopropyl radical, C[CH]C	100.5
C-H	[CH2]Cc1cnc(C(C)C)nc1 + hydrogen atom, [H]	101.8
C-H	[CH2]C(C)c1ncc(CC)cn1 + hydrogen atom, [H]	102.4
C-C	ethyl radical, [CH2]C + CC(C)c1nc[c]cn1	104.3
C-H	CCc1[c]nc(C(C)C)nc1 + hydrogen atom, [H]	105.3

**c1cc2c(cn1)SCC2**

bond	radicals formed	bond dissociation enthalpy (kcal/mol)
C-H	[CH]1CSc2cnccc21 + hydrogen atom, [H]	85.3
C-H	[CH]1Cc2ccncc2S1 + hydrogen atom, [H]	91.0
C-H	[c]1cc2c(cn1)SCC2 + hydrogen atom, [H]	107.7
C-H	[c]1nccc2c1SCC2 + hydrogen atom, [H]	107.7
C-H	[c]1cncc2c1CCS2 + hydrogen atom, [H]	112.9

**COCC(C)N**

bond	radicals formed	bond dissociation enthalpy (kcal/mol)
C-C	[CH2]OC + C[CH]N	80.9
C-C	COC[CH]N + methyl radical, [CH3]	83.6
C-O	methyl radical, [CH3] + CC(N)C[O]	83.8
C-O	methoxy radical, C[O] + [CH2]C(C)N	87.5
C-N	C[CH]COC + amino radical, [NH2]	87.9
C-H	COC[C](C)N + hydrogen atom, [H]	91.3
C-H	CO[CH]C(C)N + hydrogen atom, [H]	96.2
C-H	[CH2]OCC(C)N + hydrogen atom, [H]	96.3
N-H	COCC(C)[NH] + hydrogen atom, [H]	101.0
C-H	[CH2]C(N)COC + hydrogen atom, [H]	102.1

**COC(=O)c1cnc(F)nc1**

bond	radicals formed	bond dissociation enthalpy (kcal/mol)
C-O	methyl radical, [CH3] + [O]C(=O)c1cnc(F)nc1	90.3
C-H	[CH2]OC(=O)c1cnc(F)nc1 + hydrogen atom, [H]	99.8
C-O	methoxy radical, C[O] + O=[C]c1cnc(F)nc1	101.9
C-H	COC(=O)c1[c]nc(F)nc1 + hydrogen atom, [H]	109.1
C-C	CO[C]=O + Fc1nc[c]cn1	109.7
C-F	COC(=O)c1cn[c]nc1 + fluorine atom, [F]	129.8

**CCc1ccc2cc(O)oc2c1**

bond	radicals formed	bond dissociation enthalpy (kcal/mol)
O-H	CCc1ccc2cc([O])oc2c1 + hydrogen atom, [H]	67.2
C-C	methyl radical, [CH3] + [CH2]c1ccc2cc(O)oc2c1	76.4
C-H	C[CH]c1ccc2cc(O)oc2c1 + hydrogen atom, [H]	86.3
C-H	[CH2]Cc1ccc2cc(O)oc2c1 + hydrogen atom, [H]	101.7
C-C	ethyl radical, [CH2]C + Oc1cc2cc[c]cc2o1	102.4
C-H	CCc1[c]cc2cc(O)oc2c1 + hydrogen atom, [H]	112.9
C-H	CCc1c[c]c2cc(O)oc2c1 + hydrogen atom, [H]	113.4
C-H	CCc1[c]c2oc(O)cc2cc1 + hydrogen atom, [H]	114.8
C-O	CCc1ccc2c[c]oc2c1 + hydroxyl radical, [OH]	119.3
C-H	CCc1ccc2[c]c(O)oc2c1 + hydrogen atom, [H]	121.8